# Effects of one substituent (computed, gas phase, 298.15 K, ±0.5 kcal/mol)

## Bond dissociation enthalpy

| substituent | molecule | product | bond dissociation enthalpy (kcal/mol) |
| --- | --- | --- | --- |
| trimethylsilyl | COC(=O)C(=N)C[Si](C)(C)C | COC(=O)C(=[N])C[Si](C)(C)C + [H] | 92.8 |
| methyl | CCC(=N)C(=O)OC | CCC(=[N])C(=O)OC + [H] | 93.2 |
| propynyl | CC#CCC(=N)C(=O)OC | CC#CCC(=[N])C(=O)OC + [H] | 93.2 |
| formyl | COC(=O)C(=N)CC=O | COC(=O)C(=[N])CC=O + [H] | 93.5 |
| methylsulfinyl | COC(=O)C(=N)CS(C)=O | COC(=O)C(=[N])CS(C)=O + [H] | 93.7 |

## Deprotonation enthalpy

| substituent | molecule | product | deprotonation enthalpy (kcal/mol) |
| --- | --- | --- | --- |
| nitro | NCSC[N+](=O)[O-] | NCS[CH-][N+](=O)[O-] | 342.7 |
| formyl | NCSCC=O | NCS[CH-]C=O | 348.4 |
| acetyl | CC(=O)CSCN | CC(=O)[CH-]SCN | 351.1 |
| methoxycarbonyl | COC(=O)CSCN | COC(=O)[CH-]SCN | 355.4 |
| carbamoyl | NCSCC(N)=O | NCS[CH-]C(N)=O | 359.8 |

## Hydrolysis of the C(=O)-O bond with O

| substituent | molecule | product | reaction enthalpy (kcal/mol) |
| --- | --- | --- | --- |
| methyl | CCC(=O)OCN | CCC(=O)O + NCO | 3.6 |
| mercapto | NCOC(=O)CS | NCO + O=C(O)CS | 4.4 |
| acetamido | CC(=O)NCC(=O)OCN | CC(=O)NCC(=O)O + NCO | 4.4 |
| hydroperoxy | NCOC(=O)COO | NCO + O=C(O)COO | 4.4 |
| cyano | N#CCC(=O)OCN | N#CCC(=O)O + NCO | 5.0 |